Geometry and vibrations, computed (gas phase, Å, at the energy minimum)

**O=C(Oc1ccc(F)[nH]1)C1(/C=N\C2CCCCC2)CCCCC1, C18H25FN2O2**

Harmonic vibrations (cm^-1): 16, 20, 34, 41, 69, 87, 96, 107, 128, 155, 159, 202, 217, 251, 256, 276, 293, 323, 332, 356, 376, 390, 397, 422, 440, 464, 472, 483, 509, 519, 558, 600, 607, 630, 648, 660, 706, 729, 746, 759, 790, 800, 809, 813, 821, 844, 863, 871, 881, 894, 920, 932, 944, 950, 957, 974, 984, 1004, 1013, 1048, 1054, 1057, 1059, 1060, 1087, 1103, 1104, 1127, 1138, 1158, 1163, 1181, 1183, 1188, 1235, 1246, 1253, 1268, 1294, 1296, 1305, 1307, 1313, 1335, 1343, 1356, 1360, 1364, 1375, 1386, 1389, 1391, 1392, 1394, 1398, 1408, 1449, 1464, 1480, 1481, 1488, 1489, 1490, 1493, 1495, 1497, 1503, 1508, 1513, 1590, 1651, 1707, 1767, 3011, 3018, 3019, 3022, 3025, 3031, 3037, 3037, 3039, 3042, 3054, 3072, 3074, 3080, 3081, 3082, 3087, 3088, 3090, 3092, 3104, 3128, 3270, 3284, 3652
Zero-point energy: 1084.4 kJ/mol
Entropy at 298.15 K (vibrations below 60 cm^-1 counted as 60): 625.0 J/(mol K)
Rotational constants (GHz): 0.287, 0.194, 0.134

48
O=C(Oc1ccc(F)[nH]1)C1(/C=N\C2CCCCC2)CCCCC1
O 2.2284 -0.0036 1.9063
C 1.4957 -0.3190 1.0014
O 0.4883 -1.2080 1.1233
C 0.2304 -1.8518 2.3078
C -0.6324 -2.8941 2.4748
C -0.6418 -3.2013 3.8750
C 0.2137 -2.3172 4.4533
F 0.5904 -2.1790 5.7171
N 0.7469 -1.4775 3.5226
C 1.5238 0.2985 -0.3915
C 0.6814 1.5764 -0.2051
N -0.4603 1.9675 -0.5883
C -1.4028 1.1992 -1.3959
C -2.2698 0.3273 -0.4809
C -3.1468 1.1601 0.4494
C -4.0157 2.1285 -0.3465
C -3.1570 3.0218 -1.2357
C -2.2784 2.1906 -2.1640
C 2.9586 0.7793 -0.6804
C 3.9461 -0.3721 -0.8287
C 3.4901 -1.3571 -1.8973
C 2.0809 -1.8529 -1.6006
C 1.0935 -0.6938 -1.4760
H -1.2061 -3.3670 1.6989
H -1.2046 -3.9661 4.3766
H 1.4839 -0.8049 3.6436
H 1.2230 2.2855 0.4257
H -0.8939 0.5606 -2.1156
H -1.6350 -0.3493 0.0930
H -2.9087 -0.2888 -1.1211
H -2.5129 1.7242 1.1369
H -3.7673 0.4975 1.0545
H -4.6206 2.7359 0.3283
H -4.7113 1.5570 -0.9700
H -2.5164 3.6447 -0.6093
H -3.7865 3.6905 -1.8245
H -1.6397 2.8381 -2.7672
H -2.9082 1.6210 -2.8543
H 3.2787 1.4537 0.1125
H 2.9226 1.3557 -1.6090
H 4.9315 0.0273 -1.0709
H 4.0423 -0.8883 0.1298
H 3.4986 -0.8624 -2.8734
H 4.1828 -2.1969 -1.9599
H 2.0841 -2.4316 -0.6719
H 1.7405 -2.5282 -2.3864
H 0.0952 -1.0766 -1.2816
H 1.0648 -0.1530 -2.4251

**NC[C@@H]1CCC[C@@H]1Br, C6H12BrN**

Harmonic vibrations (cm^-1): 72, 101, 130, 198, 206, 264, 306, 416, 455, 559, 625, 690, 803, 842, 859, 893, 912, 967, 980, 1026, 1042, 1075, 1110, 1138, 1173, 1187, 1228, 1246, 1256, 1281, 1298, 1329, 1334, 1348, 1358, 1385, 1432, 1487, 1494, 1508, 1518, 1665, 3003, 3018, 3038, 3056, 3074, 3076, 3099, 3118, 3127, 3145, 3499, 3585
Zero-point energy: 466.7 kJ/mol
Entropy at 298.15 K (vibrations below 60 cm^-1 counted as 60): 391.2 J/(mol K)
Rotational constants (GHz): 1.490, 1.383, 0.865

20
NC[C@@H]1CCC[C@@H]1Br
N 1.7886 1.0482 1.7844
C 1.3128 1.2205 0.4125
C 0.5742 -0.0183 -0.0533
C -0.0463 0.0961 -1.4533
C -1.2581 -0.8664 -1.4638
C -1.2922 -1.5002 -0.0639
C -0.5755 -0.4987 0.8232
Br -1.8024 0.9794 1.2680
H 2.4624 1.7658 2.0133
H 1.0161 1.1720 2.4275
H 0.6598 2.0906 0.2856
H 2.1795 1.3682 -0.2331
H 1.2860 -0.8510 -0.0358
H -0.3751 1.1215 -1.6249
H 0.6820 -0.1445 -2.2258
H -1.1765 -1.6254 -2.2389
H -2.1776 -0.3135 -1.6455
H -2.2934 -1.7414 0.2845
H -0.6998 -2.4187 -0.0489
H -0.2644 -0.8843 1.7880

**NC[C@@H]1CCC[C@H]1Br, C6H12BrN**

Harmonic vibrations (cm^-1): 15, 129, 155, 169, 222, 257, 318, 372, 435, 593, 660, 733, 812, 830, 863, 885, 916, 930, 986, 1010, 1066, 1068, 1101, 1108, 1137, 1198, 1217, 1244, 1258, 1277, 1306, 1328, 1330, 1347, 1361, 1378, 1420, 1487, 1495, 1515, 1518, 1659, 2986, 3034, 3049, 3053, 3070, 3074, 3104, 3117, 3124, 3157, 3504, 3591
Zero-point energy: 466.4 kJ/mol
Entropy at 298.15 K (vibrations below 60 cm^-1 counted as 60): 391.3 J/(mol K)
Rotational constants (GHz): 1.903, 0.970, 0.756

20
NC[C@@H]1CCC[C@H]1Br
N 1.2537 1.6885 1.6049
C 1.3724 0.6765 0.5601
C 0.2152 -0.3175 0.6318
C 0.3322 -1.3938 -0.4727
C -0.8092 -1.1232 -1.4758
C -1.2871 0.2915 -1.1492
C -1.1095 0.3921 0.3558
Br -2.5758 -0.5605 1.2541
H 1.3711 1.2640 2.5160
H 1.9801 2.3852 1.5117
H 2.3072 0.1052 0.6021
H 1.3577 1.1851 -0.4067
H 0.2133 -0.7593 1.6287
H 1.3062 -1.3163 -0.9585
H 0.2619 -2.3973 -0.0587
H -0.4881 -1.2245 -2.5107
H -1.6247 -1.8257 -1.3125
H -2.3032 0.5019 -1.4742
H -0.6275 1.0325 -1.6094
H -1.1459 1.3957 0.7633